Computed electron affinities of radicals (gas phase, 298.15 K, from a machine-learned potential, ±0.8 kcal/mol):

radical	anion	electron affinity (kcal/mol)
[CH2]C(=O)N(CCc1ccccn1)c1[nH]ncc1Nc1nnon1	[CH2-]C(=O)N(CCc1ccccn1)c1[nH]ncc1Nc1nnon1	59.5
CC(=O)N(CCc1ccccn1)C1=C(Nc2nnon2)C=N[N]1	CC(=O)N(CCc1ccccn1)c1[n-]ncc1Nc1nnon1	71.3
CC(=O)N(CCc1ccccn1)c1[nH]ncc1[N]c1nnon1	CC(=O)N(CCc1ccccn1)c1[nH]ncc1[N-]c1nnon1	63.9